Computed geometry and vibrations (isolated molecules, Å, at the energy minimum)

c1ccc2c(c1)[nH]c1cnccc12, C11H8N2:

Frequencies (harmonic, cm-1): 100, 150, 216, 263, 289, 334, 428, 431, 442, 512, 567, 576, 608, 627, 683, 745, 759, 763, 791, 833, 861, 862, 894, 919, 953, 973, 989, 1026, 1039, 1056, 1138, 1169, 1197, 1226, 1244, 1267, 1303, 1320, 1353, 1360, 1411, 1477, 1495, 1512, 1535, 1607, 1625, 1650, 1675, 3162, 3181, 3183, 3189, 3200, 3201, 3210, 3689
Zero-point energy: 432.3 kJ/mol
Entropy at 298.15 K (vibrations below 60 cm^-1 counted as 60): 386.6 J/(mol K)
Rotational constants (GHz): 2.328, 0.594, 0.473

21
c1ccc2c(c1)[nH]c1cnccc12 C11H8N2
H -1.5186 1.8616 1.7840
N 0.5898 -0.0782 3.5802
C -0.3614 0.3012 -0.4970
N 1.1830 -1.2419 0.1256
C -0.3347 0.8466 3.2591
C -1.1522 0.9998 -1.4120
C -0.2084 0.3546 0.9373
C -1.0462 0.6910 -2.7573
H -1.6492 1.2202 -3.4806
C -0.7704 1.1039 1.9693
H 1.8680 -1.5399 2.8871
H -0.7413 1.4055 4.0907
C 0.7555 -0.6112 1.2763
C 0.5214 -0.6979 -0.9561
H -0.0976 -0.5282 -4.2527
C -0.1612 -0.3062 -3.1968
H 1.8871 -1.9529 0.0782
C 0.6324 -1.0138 -2.3090
C 1.1286 -0.8004 2.6039
H 1.3099 -1.7817 -2.6550
H -1.8346 1.7680 -1.0751

c1ccc2c(c1)ccc1[nH]ccc12, C12H9N:

Frequencies (harmonic, cm-1): 116, 139, 243, 244, 291, 416, 426, 433, 463, 516, 519, 566, 626, 628, 695, 697, 731, 756, 762, 799, 810, 864, 876, 880, 908, 953, 970, 993, 1004, 1046, 1090, 1108, 1133, 1160, 1172, 1203, 1230, 1275, 1294, 1352, 1382, 1414, 1440, 1473, 1487, 1499, 1534, 1579, 1622, 1644, 1672, 3172, 3177, 3179, 3192, 3195, 3205, 3252, 3272, 3692
Zero-point energy: 463.3 kJ/mol
Entropy at 298.15 K (vibrations below 60 cm^-1 counted as 60): 386.1 J/(mol K)
Rotational constants (GHz): 1.877, 0.673, 0.496

22
c1ccc2c(c1)ccc1[nH]ccc12 C12H9N
C -1.1999 1.2821 -1.0727
C -0.1576 -0.5443 0.2253
H 2.6150 2.9114 -0.5173
C 1.0340 0.2382 0.2665
H 0.5938 -2.2273 1.3419
C -1.2797 -0.0052 -0.4554
C 3.0759 1.1366 0.5414
H -3.3239 -0.3542 -1.0377
H 4.0973 1.3685 0.7853
C -2.4696 -0.7651 -0.5151
C -1.4332 -2.5346 0.7487
H -2.0745 1.6586 -1.5861
C -2.5488 -2.0041 0.0738
H -0.0076 3.0023 -1.5043
N 2.3064 2.0224 -0.1743
C 2.3286 0.0271 0.8322
C -0.0578 2.0314 -1.0308
H -3.4653 -2.5742 0.0186
C -0.2622 -1.8179 0.8225
H 2.6722 -0.8312 1.3822
H -1.4986 -3.5106 1.2090
C 1.0556 1.4901 -0.3537